Interaction energies of methanethiol (CS) and acetylene (C#C), S···H, computed (gas phase, molecules kept rigid in the shapes that they have in contact, zero with the same shapes far apart, from a machine-learned potential, ±0.1 kcal/mol)

distance (Å)  interaction energy (kcal/mol)
2.38          -1.1
2.58          -2.3
2.78          -2.6
2.98          -2.4
3.18          -2.1
3.48          -1.6
3.78          -1.2
4.28          -0.7
4.78          -0.5
5.78          -0.2
6.78          -0.1
8.78          0.0